# Calculated geometry and vibrations (isolated molecules, Å, at the energy minimum)

## N#Cc1ccc(CC(=O)OCC2CCC2)cc1, C14H15NO2

Vibrational wavenumbers, cm⁻¹: 22, 29, 40, 68, 70, 88, 119, 145, 163, 244, 261, 274, 300, 362, 407, 412, 427, 463, 548, 555, 558, 618, 655, 661, 690, 727, 756, 771, 795, 834, 850, 854, 886, 908, 914, 940, 957, 972, 977, 982, 990, 1018, 1042, 1112, 1128, 1133, 1152, 1157, 1199, 1210, 1217, 1228, 1253, 1256, 1263, 1274, 1277, 1289, 1316, 1324, 1339, 1350, 1382, 1415, 1445, 1480, 1484, 1488, 1495, 1516, 1546, 1613, 1659, 1796, 2281, 3051, 3064, 3067, 3074, 3077, 3085, 3116, 3126, 3136, 3138, 3150, 3188, 3189, 3209, 3211
Zero-point energy: 7.148 eV
Entropy at 298.15 K (vibrations below 60 cm^-1 counted as 60): 529.1 J/(mol K)
Rotational constants (GHz): 0.717, 0.350, 0.276

32
N#Cc1ccc(CC(=O)OCC2CCC2)cc1
C 2.24 -0.47 -1.97
H -2.79 2.10 0.38
H -0.75 -0.68 1.92
C -0.10 -0.99 -1.74
C 0.21 -1.91 -0.74
H -0.58 -2.46 -0.25
H -3.33 0.86 1.54
H 3.04 0.09 -2.45
C -1.54 -0.70 -2.09
O -1.99 1.63 -1.70
H -2.17 -1.55 -1.84
C 1.53 -2.11 -0.35
H -0.91 0.06 3.53
H -1.49 2.23 2.47
C 0.92 -0.28 -2.35
C 0.75 0.88 2.22
H 1.06 1.52 3.04
H 1.58 0.21 1.96
C 0.10 1.69 1.08
H 0.40 2.72 0.94
C 3.91 -1.58 -0.56
C -0.62 0.23 2.50
N 5.01 -1.73 -0.23
C -1.27 1.43 1.76
H 0.18 1.16 0.13
C -2.50 1.20 0.92
H -1.64 -0.46 -3.14
H 1.77 -2.82 0.43
O -2.28 0.14 -0.03
C 2.55 -1.38 -0.97
H 0.68 0.44 -3.12
C -1.98 0.50 -1.28

## N#Cc1ccc(COC(=O)CC(=O)O)cc1, C11H9NO4

Vibrational wavenumbers, cm⁻¹: 10, 31, 36, 46, 67, 98, 127, 163, 226, 250, 284, 334, 386, 405, 416, 421, 510, 523, 548, 559, 590, 651, 658, 672, 706, 748, 782, 826, 851, 853, 878, 912, 970, 976, 991, 1038, 1044, 1063, 1133, 1166, 1187, 1199, 1221, 1240, 1279, 1299, 1320, 1332, 1348, 1406, 1415, 1448, 1457, 1491, 1550, 1616, 1663, 1810, 1825, 2280, 3078, 3086, 3134, 3150, 3186, 3204, 3211, 3218, 3769
Zero-point energy: 5.044 eV
Entropy at 298.15 K (vibrations below 60 cm^-1 counted as 60): 513.1 J/(mol K)
Rotational constants (GHz): 0.978, 0.282, 0.239

25
N#Cc1ccc(COC(=O)CC(=O)O)cc1
O -1.07 -1.41 -2.05
C 1.29 1.23 1.71
N 5.12 2.09 -1.10
H -1.75 1.75 1.39
H -1.10 0.46 2.42
C 0.41 1.16 -0.53
C -1.16 0.83 1.40
C -1.90 -2.16 -1.62
H 3.40 1.62 1.89
O -0.71 -1.76 1.45
H -0.41 1.00 -1.21
C -2.38 -2.24 -0.20
C 1.68 1.42 -1.04
C 4.06 1.87 -0.68
H -2.31 -3.27 0.14
H -2.20 -2.96 -3.28
C 0.21 1.07 0.84
O -2.55 -3.06 -2.39
C 2.75 1.60 -0.16
H -3.43 -1.94 -0.18
H 1.14 1.14 2.78
C -1.56 -1.37 0.71
C 2.56 1.50 1.22
H 1.84 1.49 -2.10
O -1.93 -0.08 0.60

## N#Cc1ccc(COC(=O)CC(N)=O)cc1, C11H10N2O3

Vibrational wavenumbers, cm⁻¹: 16, 24, 35, 48, 71, 97, 133, 187, 203, 271, 296, 356, 390, 401, 407, 412, 421, 500, 520, 548, 567, 596, 619, 655, 705, 716, 746, 764, 833, 856, 868, 891, 913, 968, 979, 992, 1010, 1033, 1042, 1131, 1132, 1199, 1201, 1219, 1231, 1246, 1286, 1322, 1353, 1367, 1388, 1416, 1445, 1448, 1499, 1549, 1616, 1621, 1662, 1767, 1781, 2282, 3057, 3094, 3151, 3155, 3186, 3199, 3212, 3214, 3566, 3717
Zero-point energy: 5.381 eV
Entropy at 298.15 K (vibrations below 60 cm^-1 counted as 60): 515.7 J/(mol K)
Rotational constants (GHz): 1.219, 0.212, 0.203

26
N#Cc1ccc(COC(=O)CC(N)=O)cc1
H 3.23 0.63 1.61
C -1.13 0.56 -0.97
C -1.65 -2.49 -3.83
C -1.47 -1.45 -2.86
C 0.99 0.08 2.78
O 2.48 0.08 4.61
H 0.81 -0.99 2.61
C -2.25 -0.27 -0.91
C -0.36 -0.62 -2.93
O 1.55 0.99 0.60
H -2.98 -0.14 -0.13
O -0.57 1.07 1.34
H -3.29 -1.93 -1.81
C -0.96 1.63 0.07
N 3.40 0.40 2.57
C -2.42 -1.28 -1.85
H 0.25 0.40 3.51
H -1.90 2.13 0.28
C 0.73 0.76 1.46
H 0.37 -0.76 -3.71
C 2.37 0.21 3.41
N -1.80 -3.33 -4.62
H -0.21 2.36 -0.24
C -0.19 0.38 -1.98
H 0.68 1.02 -2.01
H 4.31 0.53 2.98